Molecules relaxed and distorted, calculated positions (bohr). Atoms in the order of the SMILES, hydrogens last

C=C(/C=C\O)C(C)(C)C

Relaxed:
atom x y z
C1 -1.500 -2.040 2.693
C2 0.063 -0.642 1.264
C3 2.148 0.782 2.453
C4 1.865 2.295 4.463
O5 -0.313 2.757 5.727
C6 -0.215 -0.396 -1.592
C7 2.199 -1.358 -2.876
C8 -2.444 -1.917 -2.601
C9 -0.604 2.391 -2.268
H10 -1.162 -2.256 4.698
H11 -3.078 -3.061 1.905
H12 4.009 0.714 1.619
H13 3.424 3.351 5.245
H14 -1.640 1.813 4.904
H15 3.848 -0.247 -2.346
H16 1.989 -1.229 -4.923
H17 2.555 -3.328 -2.387
H18 -2.230 -3.928 -2.204
H19 -2.561 -1.685 -4.644
H20 -4.226 -1.277 -1.789
H21 0.961 3.550 -1.601
H22 -2.341 3.110 -1.423
H23 -0.747 2.606 -4.314

0.0058 hartree higher:
atom x y z
C1 -1.500 -2.040 2.693
C2 0.063 -0.642 1.264
C3 2.148 0.782 2.453
C4 1.865 2.295 4.463
O5 -0.313 2.757 5.727
C6 -0.215 -0.396 -1.592
C7 2.199 -1.358 -2.876
C8 -2.444 -1.917 -2.601
C9 -0.604 2.391 -2.268
H10 -1.162 -2.256 4.698
H11 -3.078 -3.061 1.905
H12 4.009 0.714 1.619
H13 3.424 3.351 5.245
H14 -1.640 1.813 4.904
H15 3.848 -0.247 -2.346
H16 1.989 -1.229 -4.923
H17 2.555 -3.328 -2.387
H18 -2.208 -4.128 -2.165
H19 -2.561 -1.685 -4.644
H20 -4.226 -1.277 -1.789
H21 0.961 3.550 -1.601
H22 -2.341 3.110 -1.423
H23 -0.747 2.606 -4.314

C/N=C(/CC(=O)OC)c1ccc(C#N)cc1

0.0175 hartree higher:
atom x y z
C1 6.261 0.348 -0.123
N2 4.220 0.654 -2.081
C3 2.073 0.841 -1.590
C4 0.241 1.173 -3.739
C5 -1.447 -1.107 -4.034
O6 -1.131 -3.113 -3.005
O7 -3.348 -0.629 -5.632
C8 -5.000 -2.733 -6.068
C9 0.950 0.797 1.002
C10 0.865 -1.440 2.396
C11 -0.183 -1.467 4.795
C12 -1.160 0.760 5.822
C13 -2.245 0.740 8.306
N14 -3.121 0.727 10.312
C15 -1.096 3.003 4.439
C16 -0.051 3.007 2.033
H17 7.775 1.698 -0.457
H18 7.084 -1.535 -0.272
H19 5.525 0.607 1.785
H20 -0.950 2.833 -3.464
H21 1.301 1.429 -5.486
H22 -3.956 -4.296 -6.892
H23 -5.848 -3.345 -4.302
H24 -6.430 -2.049 -7.364
H25 1.594 -3.159 1.569
H26 -0.260 -3.195 5.878
H27 -1.855 4.716 5.250
H28 0.004 4.746 0.960

Relaxed:
atom x y z
C1 6.261 0.348 -0.123
N2 4.407 0.638 -2.123
C3 2.073 0.841 -1.590
C4 0.241 1.173 -3.739
C5 -1.447 -1.107 -4.034
O6 -1.131 -3.113 -3.005
O7 -3.348 -0.629 -5.632
C8 -5.000 -2.733 -6.068
C9 0.950 0.797 1.002
C10 0.865 -1.440 2.396
C11 -0.183 -1.467 4.795
C12 -1.160 0.760 5.822
C13 -2.245 0.740 8.306
N14 -3.121 0.727 10.312
C15 -1.096 3.003 4.439
C16 -0.051 3.007 2.033
H17 7.775 1.698 -0.457
H18 7.084 -1.535 -0.272
H19 5.525 0.607 1.785
H20 -0.950 2.833 -3.464
H21 1.301 1.429 -5.486
H22 -3.956 -4.296 -6.892
H23 -5.848 -3.345 -4.302
H24 -6.430 -2.049 -7.364
H25 1.594 -3.159 1.569
H26 -0.260 -3.195 5.878
H27 -1.855 4.716 5.250
H28 0.004 4.746 0.960

O=C(O)/C=C\B(O)O

0.0994 hartree higher:
atom x y z
O1 3.294 -2.647 3.653
C2 1.891 -1.850 2.156
O3 3.060 -0.510 0.309
C4 -0.596 -1.635 2.512
C5 -2.170 0.219 0.691
B6 -1.164 1.479 -1.658
O7 -0.941 4.073 -1.277
O8 -0.875 0.230 -4.071
H9 4.962 -0.681 0.264
H10 -1.696 -2.327 3.941
H11 -4.277 -0.076 1.103
H12 -0.524 4.810 -2.914
H13 -1.200 -1.572 -4.042

Relaxed:
atom x y z
O1 3.321 -2.754 3.661
C2 2.034 -1.624 2.161
O3 3.022 -0.424 0.133
C4 -0.739 -1.394 2.318
C5 -2.143 -0.060 0.690
B6 -1.213 1.477 -1.685
O7 -0.960 4.017 -1.450
O8 -0.909 0.416 -4.014
H9 4.828 -0.658 0.224
H10 -1.549 -2.376 3.916
H11 -4.161 -0.020 1.070
H12 -0.478 4.786 -3.020
H13 -1.053 -1.387 -4.001

C=C[C@H](C=O)Cc1cccs1

Relaxed:
atom x y z
C1 1.700 -0.137 -4.540
C2 1.422 1.481 -2.632
C3 -1.074 2.180 -1.476
C4 -1.695 4.874 -2.218
O5 -1.992 6.583 -0.741
C6 -1.096 1.848 1.397
C7 -0.617 -0.825 2.176
C8 1.469 -1.796 3.346
C9 1.334 -4.457 3.719
C10 -0.860 -5.464 2.816
S11 -2.760 -3.184 1.519
H12 0.091 -1.095 -5.360
H13 3.542 -0.561 -5.309
H14 3.069 2.396 -1.824
H15 -2.530 0.990 -2.343
H16 -1.837 5.199 -4.275
H17 0.359 3.048 2.225
H18 -2.897 2.528 2.135
H19 3.048 -0.638 3.921
H20 2.791 -5.565 4.615
H21 -1.465 -7.405 2.851

0.0123 hartree higher:
atom x y z
C1 1.679 -0.216 -4.537
C2 1.443 1.462 -2.613
C3 -1.094 2.161 -1.495
C4 -1.677 4.875 -2.213
O5 -1.954 6.539 -0.720
C6 -1.065 1.826 1.405
C7 -0.656 -0.829 2.203
C8 1.463 -1.774 3.364
C9 1.377 -4.413 3.795
C10 -0.896 -5.489 2.756
S11 -2.802 -3.204 1.519
H12 0.095 -1.066 -5.290
H13 3.523 -0.471 -5.371
H14 3.045 2.309 -1.795
H15 -2.545 0.956 -2.290
H16 -1.882 5.237 -4.298
H17 0.366 3.029 2.165
H18 -2.911 2.535 2.143
H19 3.084 -0.704 3.975
H20 2.789 -5.544 4.606
H21 -1.506 -7.403 2.789

N#C/C=C\C(=O)OCc1ccncc1

0.0843 hartree higher:
atom x y z
N1 -1.326 5.864 2.642
C2 -3.020 4.726 1.738
C3 -5.351 3.656 0.557
C4 -5.597 1.268 0.085
C5 -3.681 -0.761 0.383
O6 -3.639 -2.761 -0.814
O7 -2.007 -0.223 2.128
C8 0.037 -2.093 2.442
C9 1.947 -1.434 0.453
C10 2.760 -3.441 -1.374
C11 4.623 -2.888 -3.100
N12 5.696 -0.725 -3.356
C13 4.836 1.380 -1.642
C14 3.172 1.043 0.084
H15 -6.814 4.952 0.041
H16 -7.403 0.713 -0.972
H17 -0.733 -3.850 2.385
H18 0.730 -1.439 4.271
H19 1.809 -5.123 -0.960
H20 5.208 -4.166 -4.350
H21 5.750 2.945 -1.976
H22 2.642 2.359 1.328

Relaxed:
atom x y z
N1 -1.422 5.805 2.657
C2 -3.127 4.776 1.751
C3 -5.299 3.678 0.573
C4 -5.579 1.234 -0.025
C5 -3.688 -0.795 0.369
O6 -3.707 -2.734 -0.823
O7 -2.008 -0.212 2.163
C8 0.074 -1.947 2.423
C9 2.018 -1.472 0.413
C10 2.766 -3.367 -1.238
C11 4.595 -2.821 -3.047
N12 5.673 -0.558 -3.307
C13 4.918 1.258 -1.719
C14 3.120 0.904 0.157
H15 -6.782 5.001 0.106
H16 -7.267 0.633 -0.998
H17 -0.625 -3.877 2.339
H18 0.825 -1.549 4.291
H19 1.928 -5.228 -1.145
H20 5.211 -4.266 -4.355
H21 5.807 3.083 -1.962
H22 2.575 2.452 1.375

Clc1ccc(CSSC[C@H]2CO2)cc1

Relaxed:
atom x y z
Cl1 -0.140 -5.114 6.281
C2 -0.898 -2.487 4.488
C3 -3.117 -2.470 3.093
C4 -3.711 -0.347 1.659
C5 -2.108 1.739 1.604
C6 -2.683 3.940 -0.071
S7 -0.778 3.957 -2.957
S8 -1.814 0.688 -4.679
C9 0.414 -1.642 -3.494
C10 3.075 -1.092 -4.290
C11 4.828 0.153 -2.566
O12 4.976 -2.514 -3.004
C13 0.104 1.681 3.040
C14 0.723 -0.420 4.484
H15 -4.355 -4.091 3.131
H16 -5.427 -0.329 0.552
H17 -4.666 3.978 -0.607
H18 -2.208 5.729 0.834
H19 -0.235 -3.412 -4.329
H20 0.280 -1.797 -1.448
H21 3.379 -0.896 -6.306
H22 4.164 0.683 -0.705
H23 6.389 1.241 -3.320
H24 1.370 3.288 3.012
H25 2.434 -0.467 5.594

0.0320 hartree higher:
atom x y z
Cl1 -0.204 -5.117 6.261
C2 -0.893 -2.443 4.434
C3 -3.138 -2.454 3.036
C4 -3.662 -0.309 1.684
C5 -2.155 1.624 1.537
C6 -2.741 3.901 -0.028
S7 -0.832 3.972 -2.951
S8 -1.854 0.681 -4.652
C9 0.440 -1.610 -3.533
C10 3.031 -1.058 -4.228
C11 4.858 0.098 -2.619
O12 4.994 -2.471 -2.908
C13 0.066 1.718 3.102
C14 0.804 -0.462 4.474
H15 -4.370 -4.085 3.131
H16 -5.462 -0.326 0.550
H17 -4.599 3.986 -0.521
H18 -2.261 5.730 0.808
H19 -0.221 -3.416 -4.251
H20 0.219 -1.822 -1.474
H21 3.376 -0.916 -6.316
H22 4.183 0.718 -0.615
H23 6.345 1.263 -3.252
H24 1.382 3.238 2.984
H25 2.455 -0.477 5.553